Distorted molecules, calculated positions (bohr) and forces (hartree/bohr, ±0.00018). Atoms in the order of the SMILES, hydrogens last

O=C(O)CC[C@H](F)c1cccs1

Energy above the relaxed shape: 0.0139 hartree

atom x y z Fx Fy Fz
O1 -3.159 3.674 -2.713 -0.0258 -0.0407 -0.0138
C2 -4.260 1.720 -3.397 0.0215 0.0474 0.0020
O3 -5.765 1.682 -5.466 0.0063 -0.0643 0.0331
C4 -4.014 -0.793 -2.136 -0.0334 -0.0038 -0.0142
C5 -2.261 -0.756 0.005 0.0438 -0.0527 0.0206
C6 0.528 -0.569 -0.841 -0.0071 0.0124 0.0064
F7 0.998 -2.536 -2.513 0.0014 -0.0051 -0.0021
C8 2.382 -0.604 1.286 -0.0035 -0.0151 -0.0005
C9 4.155 1.164 1.800 0.0129 0.0098 0.0126
C10 5.659 0.585 3.980 0.0044 0.0084 -0.0095
C11 5.024 -1.691 4.980 0.0054 0.0103 0.0022
S12 2.655 -3.072 3.420 -0.0231 -0.0104 -0.0137
H13 -5.874 3.282 -6.085 -0.0014 0.0609 -0.0220
H14 -3.483 -2.171 -3.585 -0.0007 0.0011 0.0038
H15 -5.912 -1.350 -1.442 0.0074 0.0033 -0.0084
H16 -2.428 -2.612 1.136 0.0021 0.0247 -0.0186
H17 -2.579 0.668 1.351 -0.0083 0.0238 0.0136
H18 0.854 1.203 -1.884 -0.0035 -0.0059 0.0027
H19 4.390 2.855 0.704 -0.0003 0.0037 -0.0029
H20 7.191 1.752 4.691 -0.0053 -0.0018 -0.0019
H21 5.787 -2.594 6.593 0.0074 -0.0061 0.0109

CCC(=O)/C=C\B(O)O

Energy above the relaxed shape: 0.0656 hartree

atom x y z Fx Fy Fz
C1 1.243 2.765 -3.604 -0.0053 0.1290 -0.0914
C2 0.270 3.853 -1.286 -0.0143 -0.0168 0.0498
C3 0.372 1.499 0.311 -0.0079 0.0042 0.0258
O4 2.091 1.201 1.825 0.0025 -0.0028 -0.0001
C5 -1.658 -0.381 -0.152 0.0003 -0.0016 -0.0024
C6 -1.958 -2.651 0.955 0.0004 -0.0001 0.0002
B7 -0.346 -4.093 3.015 0.0003 0.0001 -0.0003
O8 -1.295 -6.406 3.652 0.0002 -0.0004 0.0003
O9 1.786 -3.247 4.117 -0.0005 0.0000 0.0002
H10 0.077 1.827 -4.866 -0.0213 -0.0339 -0.0104
H11 1.165 4.964 -5.120 0.0033 -0.0549 0.0331
H12 3.168 2.603 -3.889 0.0377 -0.0207 0.0077
H13 1.447 5.279 -0.389 0.0025 -0.0014 -0.0057
H14 -1.672 4.543 -1.371 0.0025 -0.0013 -0.0066
H15 -3.033 0.219 -1.550 -0.0001 -0.0002 0.0002
H16 -3.606 -3.697 0.319 -0.0003 0.0004 0.0005
H17 -0.253 -7.213 4.900 -0.0003 0.0002 -0.0003
H18 2.216 -1.571 3.487 0.0004 0.0002 -0.0004

O=C(C[SiH3])C[C@H](O)Cl

Energy above the relaxed shape: 0.0826 hartree

atom x y z Fx Fy Fz
O1 -1.238 1.278 3.105 -0.0052 -0.0183 -0.0102
C2 0.159 0.942 1.276 -0.0535 0.0709 0.0007
C3 2.664 0.317 1.421 0.0530 -0.0733 0.1267
Si4 3.145 -3.154 0.889 -0.0362 -0.0319 -0.0204
C5 -0.532 1.921 -1.245 -0.0667 0.0186 -0.0478
C6 -3.348 1.130 -2.021 -0.0119 0.0524 0.0283
O7 -5.310 2.452 -0.354 0.0854 -0.0683 0.0345
Cl8 -3.521 -2.207 -2.387 -0.0049 0.0005 0.0102
H9 3.178 0.417 3.659 -0.0096 -0.0027 -0.0468
H10 4.042 1.367 0.612 0.0337 0.0337 -0.0397
H11 1.121 -4.970 2.397 0.0284 0.0292 -0.0181
H12 5.726 -3.808 1.532 0.0072 -0.0020 0.0024
H13 2.631 -3.535 -1.989 0.0068 -0.0009 0.0240
H14 0.536 1.165 -2.843 0.0093 0.0020 0.0085
H15 -0.545 4.120 -1.382 0.0048 -0.0393 0.0100
H16 -3.785 1.876 -3.841 -0.0001 0.0028 -0.0122
H17 -4.369 1.905 1.399 -0.0403 0.0265 -0.0502

C=C[C@@H](C[C@@H](C=C)C(=O)O)c1ccco1

Energy above the relaxed shape: 0.0620 hartree

atom x y z Fx Fy Fz
C1 1.416 2.960 5.901 0.0132 0.0642 0.0071
C2 1.283 3.181 3.418 0.0016 -0.0309 0.0154
C3 0.733 0.988 1.720 0.0108 0.0012 0.0075
C4 -1.692 1.465 0.433 -0.0408 -0.0168 -0.0309
C5 -2.630 -0.838 -1.312 0.0793 0.0119 -0.0151
C6 -3.044 -3.150 0.210 0.0157 -0.0506 -0.0063
C7 -1.872 -5.462 -0.110 -0.0142 0.1036 -0.0226
C8 -4.793 -0.083 -2.768 -0.0595 0.0446 -0.1233
O9 -4.967 0.395 -5.169 0.0251 -0.0264 0.0919
O10 -6.872 0.320 -1.430 -0.0318 0.0006 0.0115
C11 2.750 0.543 -0.107 0.0071 0.0256 -0.0192
C12 4.398 -1.349 -0.600 -0.0361 -0.0107 0.0430
C13 5.744 -0.622 -2.670 0.0884 -0.0457 -0.0643
C14 5.097 1.637 -3.449 -0.0595 0.0505 0.0292
O15 3.029 2.494 -1.778 0.0427 -0.0226 -0.0272
H16 1.873 4.631 7.130 -0.0060 -0.0179 -0.0164
H17 1.080 1.323 6.858 -0.0076 -0.0458 0.0216
H18 1.605 4.926 2.590 0.0058 0.0307 -0.0189
H19 0.671 -0.741 2.745 -0.0071 -0.0127 0.0180
H20 -1.674 3.173 -0.684 0.0080 0.0034 -0.0094
H21 -3.167 1.845 1.751 -0.0114 -0.0025 0.0171
H22 -1.064 -1.059 -2.846 -0.0245 -0.0038 0.0291
H23 -4.492 -2.974 1.585 -0.0113 0.0011 0.0142
H24 -0.480 -5.460 -1.540 0.0149 -0.0109 -0.0127
H25 -2.202 -6.958 1.028 -0.0113 -0.0455 0.0324
H26 -8.329 0.757 -2.554 0.0321 -0.0068 0.0118
H27 4.480 -3.042 0.489 0.0033 -0.0080 0.0011
H28 7.318 -1.718 -3.715 -0.0303 0.0177 0.0239
H29 5.637 3.002 -4.812 0.0033 0.0025 -0.0084

CC(C)(C)c1cnco1

Energy above the relaxed shape: 0.0438 hartree

atom x y z Fx Fy Fz
C1 2.592 2.307 0.278 0.0259 -0.0671 0.0076
C2 0.335 0.651 1.016 -0.0451 0.0344 -0.0756
C3 0.759 -0.954 3.078 0.0170 -0.0872 0.0771
C4 -1.942 2.293 1.610 0.0226 0.0490 -0.0184
C5 -0.447 -0.942 -1.229 -0.0083 0.0103 0.0016
C6 -2.471 -1.139 -2.794 -0.0219 0.0440 0.0291
N7 -2.058 -2.820 -4.664 -0.0653 0.0140 -0.0321
C8 0.090 -3.563 -4.311 0.1112 -0.0630 0.0285
O9 1.249 -2.573 -2.081 0.0161 -0.0294 -0.0403
H10 3.041 3.207 1.961 0.0115 0.0306 0.0291
H11 4.317 1.007 -0.044 -0.0275 0.0217 -0.0043
H12 2.262 3.560 -1.231 -0.0042 0.0126 -0.0176
H13 1.204 -0.059 4.878 0.0028 0.0086 -0.0026
H14 -0.812 -2.333 3.612 0.0104 0.0235 -0.0141
H15 2.301 -2.277 2.685 0.0042 0.0029 0.0021
H16 -1.375 3.551 3.224 -0.0163 -0.0150 -0.0092
H17 -3.617 1.189 1.821 -0.0106 -0.0038 0.0116
H18 -2.226 3.606 -0.044 -0.0021 -0.0108 0.0161
H19 -4.114 0.028 -2.760 -0.0082 0.0005 0.0014
H20 1.165 -5.148 -5.220 -0.0121 0.0244 0.0101

CCCO[SiH2][SiH3]

Energy above the relaxed shape: 0.0108 hartree

atom x y z Fx Fy Fz
C1 0.374 -1.342 4.721 -0.0014 -0.0061 0.0070
C2 -1.895 0.122 3.739 0.0098 -0.0147 0.0122
C3 -1.073 1.674 1.567 -0.0790 0.0459 -0.0337
O4 -0.390 0.237 -0.529 0.0137 -0.0141 -0.0053
Si5 0.484 1.473 -3.235 -0.0001 0.0009 0.0004
Si6 1.682 -1.840 -5.858 -0.0002 0.0000 0.0000
H7 1.123 -2.577 3.258 0.0000 0.0000 0.0000
H8 -0.135 -2.500 6.342 0.0012 -0.0010 0.0006
H9 1.878 -0.059 5.303 -0.0002 0.0003 0.0001
H10 -2.671 1.328 5.223 0.0012 0.0015 -0.0025
H11 -3.390 -1.177 3.164 0.0010 0.0015 -0.0014
H12 0.256 3.116 2.025 0.0202 0.0058 0.0067
H13 -2.890 2.870 0.903 0.0339 -0.0194 0.0149
H14 -1.622 2.940 -4.365 0.0001 -0.0003 0.0006
H15 2.597 3.276 -2.846 -0.0002 -0.0003 0.0002
H16 -0.457 -3.580 -6.277 -0.0001 -0.0001 0.0000
H17 3.809 -3.264 -4.748 0.0001 0.0000 0.0001
H18 2.488 -0.806 -8.326 0.0000 0.0001 0.0000

CC(=O)O/C(C)=C/C(F)F

Energy above the relaxed shape: 0.2539 hartree

atom x y z Fx Fy Fz
C1 4.146 -1.414 -4.410 0.0164 -0.0507 0.0409
C2 2.809 -0.449 -1.815 0.2324 -0.1326 0.0430
O3 3.809 -0.925 0.249 -0.0056 0.0161 -0.0175
O4 0.733 0.147 -2.193 -0.2605 0.0688 0.0063
C5 -1.096 0.445 0.406 0.1679 0.1479 -0.0718
C6 -0.413 2.799 1.588 0.1569 0.0174 -0.0781
C7 -2.669 -1.037 1.081 -0.0868 -0.2240 -0.0424
C8 -4.115 -0.655 3.212 -0.0620 0.0121 0.1198
F9 -3.896 -2.797 5.351 -0.0109 0.0499 -0.0705
F10 -6.621 -0.124 2.667 0.0156 -0.0304 0.0018
H11 2.850 -2.812 -5.395 0.0140 0.0132 0.0196
H12 3.914 0.228 -5.462 0.0214 0.0278 -0.0332
H13 6.286 -2.522 -4.085 -0.0672 0.0474 -0.0097
H14 -0.268 4.480 0.301 0.0029 -0.0242 -0.0085
H15 2.269 2.715 2.381 -0.0813 -0.0041 -0.0264
H16 -1.069 3.793 2.972 -0.0630 0.0275 0.0992
H17 -2.802 -3.003 -0.019 -0.0040 0.0452 0.0259
H18 -3.669 0.992 4.346 0.0138 -0.0073 0.0016

FC(F)(F)[C@H](Cl)C[C@H]1CO1

Energy above the relaxed shape: 0.0375 hartree

atom x y z Fx Fy Fz
F1 -1.587 -4.607 -2.861 0.0011 0.0003 0.0000
C2 0.576 -3.327 -2.780 -0.0042 0.0016 -0.0005
F3 2.463 -4.964 -3.057 -0.0010 0.0012 0.0014
F4 0.622 -1.770 -4.774 0.0001 0.0004 -0.0005
C5 0.843 -1.787 -0.371 0.0402 -0.0004 -0.0017
Cl6 0.959 -3.892 2.249 -0.0034 0.0042 -0.0015
C7 -0.926 0.316 -0.115 -0.1316 -0.0830 0.0156
C8 -0.906 1.803 2.167 0.0254 0.0291 0.0169
C9 0.509 4.166 1.935 0.0030 0.0098 0.0135
O10 -2.191 4.169 2.057 -0.0004 -0.0046 -0.0052
H11 2.672 -0.851 -0.463 0.0111 -0.0108 -0.0015
H12 -1.349 1.293 -1.775 0.0090 0.0230 -0.0261
H13 -3.080 -0.882 0.069 0.0519 0.0305 -0.0063
H14 -0.979 0.900 4.002 -0.0006 -0.0027 -0.0037
H15 1.449 4.949 3.572 -0.0006 0.0021 -0.0002
H16 1.285 4.686 0.114 0.0001 -0.0008 -0.0001